**Bonds broken and formed (computed, isolated molecules, 298.15 K, bond dissociation enthalpies in kcal/mol, from a machine-learned potential, ±0.6 kcal/mol)**

Sc1ccc(C2CC2)cn1 + chlorine (ClCl) -> Sc1ccc(Cl)cn1 + chlorocyclopropane (ClC1CC1)
Broken: C-C in Sc1ccc(C2CC2)cn1 114.0, Cl-Cl in chlorine (ClCl) 57.8
Formed: C-Cl in Sc1ccc(Cl)cn1 96.9, C-Cl in chlorocyclopropane (ClC1CC1) 91.7
ΔH = 171.8 - 188.6 = -16.8 kcal/mol

c1ccc(-c2ccc(-c3ccccc3)nc2)cc1 + hydrogen peroxide (OO) -> Oc1ccc(-c2ccccc2)cn1 + phenol (Oc1ccccc1)
Broken: C-C in c1ccc(-c2ccc(-c3ccccc3)nc2)cc1 114.7, O-O in hydrogen peroxide (OO) 50.1
Formed: C-O in Oc1ccc(-c2ccccc2)cn1 115.1, C-O in phenol (Oc1ccccc1) 111.3
ΔH = 164.8 - 226.4 = -61.6 kcal/mol

c1ccc(-c2ccc(C3CC3)nc2)cc1 + hydrogen ([H][H]) -> cyclopropane (C1CC1) + 3-phenylpyridine (c1ccc(-c2cccnc2)cc1)
Broken: C-C in c1ccc(-c2ccc(C3CC3)nc2)cc1 109.5, H-H in hydrogen ([H][H]) 104.1
Formed: C-H in cyclopropane (C1CC1) 108.7, C-H in 3-phenylpyridine (c1ccc(-c2cccnc2)cc1) 107.6
ΔH = 213.6 - 216.3 = -2.7 kcal/mol